Calculated enthalpies of homolysis (gas phase, 298.15 K, ±0.5 kcal/mol)

CSC=C=CCCl:

bond	radicals formed	enthalpy of homolysis (kcal/mol)
C-H	[CH2]SC=C=CCCl + [H]	94.8
C-H	CS[C]=C=CCCl + [H]	88.1
C-H	CSC=C=C[CH]Cl + [H]	86.2
C-H	CSC=C=[C]CCl + [H]	86.1
C-C	[CH]=C=CSC + [CH2]Cl	73.8
C-Cl	[CH2]C=C=CSC + [Cl]	70.8
C-S	[CH3] + [S]C=C=CCCl	69.9
C-S	C[S] + [CH]=C=CCCl	64.8

CSC=C=CCc1ccccc1:

bond	radicals formed	enthalpy of homolysis (kcal/mol)
C-H	CSC=C=CCc1cc[c]cc1 + [H]	112.9
C-H	CSC=C=CCc1c[c]ccc1 + [H]	112.6
C-H	CSC=C=CCc1[c]cccc1 + [H]	112.5
C-H	[CH2]SC=C=CCc1ccccc1 + [H]	93.9
C-C	[CH2]C=C=CSC + [c]1ccccc1	89.5
C-H	CS[C]=C=CCc1ccccc1 + [H]	87.4
C-H	CSC=C=[C]Cc1ccccc1 + [H]	84.4
C-H	CSC=C=C[CH]c1ccccc1 + [H]	79.1
C-S	[CH3] + [S]C=C=CCc1ccccc1	68.4
C-S	C[S] + [CH]=C=CCc1ccccc1	64.7
C-C	[CH]=C=CSC + [CH2]c1ccccc1	63.4

CSC=C=CO:

bond	radicals formed	enthalpy of homolysis (kcal/mol)
C-H	[CH2]SC=C=CO + [H]	94.4
C-H	CSC=C=[C]O + [H]	94.2
C-H	CS[C]=C=CO + [H]	86.7
O-H	CSC=C=C[O] + [H]	85.5
C-O	[CH]=C=CSC + [OH]	81.4
C-S	[CH3] + OC=C=C[S]	71.6
C-S	C[S] + [CH]=C=CO	62.9

C[Si](C)(C)C=C=CC(=O)O:

bond	radicals formed	enthalpy of homolysis (kcal/mol)
O-H	C[Si](C)(C)C=C=CC([O])=O + [H]	109.0
C-O	C[Si](C)(C)C=C=C[C]=O + [OH]	108.4
C-H	[CH2][Si](C)(C)C=C=CC(=O)O + [H]	101.5
C-H	C[Si](C)(C)C=C=[C]C(=O)O + [H]	95.3
C-Si	[CH3] + C[Si](C)C=C=CC(=O)O	91.7
C-Si	C[Si](C)C + [CH]=C=CC(=O)O	85.3
C-C	[CH]=C=C[Si](C)(C)C + O=[C]O	85.0
C-H	C[Si](C)(C)[C]=C=CC(=O)O + [H]	83.3